Computed reaction enthalpies from bond strengths (gas phase, 298.15 K, bond dissociation enthalpies in kcal/mol, machine-learned potential, ±0.7 kcal/mol)

O=C(OCc1ccccc1)c1cccc(Br)c1 + methane (C) -> Cc1cccc(C(=O)OCc2ccccc2)c1 + hydrogen bromide (Br)
Broken: C-Br in O=C(OCc1ccccc1)c1cccc(Br)c1 81.9, C-H in methane (C) 104.7
Formed: C-C in Cc1cccc(C(=O)OCc2ccccc2)c1 103.5, Br-H in hydrogen bromide (Br) 87.2
ΔH = 186.6 - 190.7 = -4.1 kcal/mol